Conformers, calculated (isolated molecules, atoms numbered as in the SMILES, hydrogens last, ±0.1 kcal/mol)

CO[C@@H](O)/C=C\Br

conformer  shape                                                  energy above the lowest (kcal/mol)
1          C1-O2-C3-O4 68°; O2-C3-O4-H12 64°; O2-C3-C5-C6 131°    0.00
2          C1-O2-C3-O4 -68°; O2-C3-O4-H12 -61°; O2-C3-C5-C6 78°   0.75
3          C1-O2-C3-O4 167°; O2-C3-O4-H12 -53°; O2-C3-C5-C6 108°  0.75
4          C1-O2-C3-O4 68°; O2-C3-O4-H12 -94°; O2-C3-C5-C6 122°   1.72
5          C1-O2-C3-O4 67°; O2-C3-O4-H12 66°; O2-C3-C5-C6 1°      3.14

14
CO[C@@H](O)/C=C\Br conformer 1, 0.00 kcal/mol
C -0.1609 0.3559 -2.2168
O 0.3568 -0.3459 -1.0975
C -0.2760 0.0116 0.0967
O -1.6161 -0.4193 0.1309
C 0.5314 -0.6003 1.1958
C 0.9659 0.0064 2.2931
Br 0.6724 1.8238 2.6936
H -1.2171 0.1351 -2.3657
H 0.4079 0.0298 -3.0811
H -0.0342 1.4330 -2.0844
H -0.3304 1.0969 0.1958
H -1.6144 -1.3806 0.1111
H 0.7788 -1.6490 1.0717
H 1.5359 -0.4973 3.0566

14
CO[C@@H](O)/C=C\Br conformer 2, 0.75 kcal/mol
C -1.2436 1.3384 -0.0453
O -1.1326 0.1021 0.6446
C -0.3052 -0.8391 0.0170
O -0.8562 -1.2939 -1.1954
C 1.0601 -0.3179 -0.3281
C 2.0621 -0.1728 0.5300
Br 1.9333 -0.5918 2.3605
H -0.3101 1.9010 0.0079
H -2.0268 1.8982 0.4558
H -1.5179 1.1848 -1.0890
H -0.2311 -1.6499 0.7424
H -1.6975 -1.7077 -0.9882
H 1.2314 -0.0514 -1.3634
H 3.0341 0.2002 0.2511

14
CO[C@@H](O)/C=C\Br conformer 3, 0.75 kcal/mol
C -0.3265 -0.8562 1.5896
O -1.1461 -0.6914 0.4468
C -0.4053 -0.3561 -0.7070
O -1.2442 -0.5203 -1.8045
C 0.0031 1.0830 -0.6846
C 1.2251 1.5627 -0.4895
Br 2.7648 0.5009 -0.2314
H -0.9806 -1.1581 2.4011
H 0.1771 0.0749 1.8577
H 0.4289 -1.6286 1.4225
H 0.4721 -1.0113 -0.7639
H -1.6108 -1.4067 -1.7513
H -0.8058 1.7905 -0.8208
H 1.4482 2.6168 -0.4648

14
CO[C@@H](O)/C=C\Br conformer 4, 1.72 kcal/mol
C 0.6926 1.6117 1.3330
O 0.7926 0.2862 0.8533
C 0.0182 0.0615 -0.2887
O 0.5125 0.7594 -1.4112
C 0.1218 -1.3959 -0.5865
C -0.8823 -2.2577 -0.6722
Br -2.6996 -1.8109 -0.4278
H 1.2300 1.6482 2.2750
H -0.3530 1.8859 1.5056
H 1.1445 2.3215 0.6381
H -1.0175 0.3585 -0.0962
H 0.0588 1.6007 -1.4794
H 1.1263 -1.7662 -0.7488
H -0.7448 -3.3030 -0.8942

CO[C@@H](O)/C=C/C(C)(C)C

conformer  shape                                                                     energy above the lowest (kcal/mol)
1          C1-O2-C3-O4 66°; O2-C3-O4-H15 67°; O2-C3-C5-C6 -140°; C5-C6-C7-C8 123°    0.00
2          C1-O2-C3-O4 66°; O2-C3-O4-H15 71°; O2-C3-C5-C6 0°; C5-C6-C7-C8 119°       0.03
3          C1-O2-C3-O4 65°; O2-C3-O4-H15 69°; O2-C3-C5-C6 132°; C5-C6-C7-C8 0°       0.70
4          C1-O2-C3-O4 -66°; O2-C3-O4-H15 -60°; O2-C3-C5-C6 -129°; C5-C6-C7-C8 121°  1.07
5          C1-O2-C3-O4 -69°; O2-C3-O4-H15 -56°; O2-C3-C5-C6 103°; C5-C6-C7-C8 123°   1.78